**Computed bond lengths and angles (gas phase, atoms numbered as in the SMILES, hydrogens last)**

N#CC[C@H](C[SiH3])CC=O:

bond	length (Å)
N1#C2	1.156
C2-C3	1.463
C3-C4	1.538
C4-C5	1.532
C5-Si6	1.877
C4-C7	1.524
C7-C8	1.503
C8=O9	1.208

angle	value (degrees)
N1-C2-C3	177.3
C2-C3-C4	111.4
C3-C4-C5	112.0
C3-C4-C7	110.8
C5-C4-C7	110.4
C4-C5-Si6	116.0
C4-C7-C8	115.0
C7-C8-O9	124.4

CO[C@H](O)/C=C\c1ccc(F)cc1:

bond	length (Å)
C1-O2	1.417
O2-C3	1.398
C3-O4	1.415
C3-C5	1.496
C5=C6	1.339
C6-C7	1.470
C7:C8	1.400
C8:C9	1.390
C9:C10	1.382
C10-F11	1.343
C10:C12	1.383
C12:C13	1.388
C13:C7	1.400

angle	value (degrees)
C1-O2-C3	112.6
O2-C3-O4	111.5
O2-C3-C5	106.1
O4-C3-C5	112.9
C3-C5-C6	126.4
C5-C6-C7	128.2
C6-C7-C8	123.3
C6-C7-C13	118.3
C8-C7-C13	118.4
C7-C8-C9	120.8
C8-C9-C10	118.8
C9-C10-F11	118.9
C9-C10-C12	122.2
F11-C10-C12	118.8